Reaction enthalpies from bond strengths, computed (gas phase, 298.15 K, bond dissociation enthalpies in kJ/mol, machine-learned potential, ±2 kJ/mol)

N#CCC#CCCl + BrBr (bromine) -> N#CCBr + ClCC#CBr
Broken: C-C in N#CCC#CCCl 478.9, Br-Br in BrBr (bromine) 192.5
Formed: C-Br in N#CCBr 242.7, C-Br in ClCC#CBr 402.0
ΔH = 671.4 - 644.7 = 26.7 kJ/mol

N#CCC#CCS + C (methane) -> CCC#N + C#CCS
Broken: C-C in N#CCC#CCS 477.6, C-H in C (methane) 438.0
Formed: C-C in CCC#N 350.1, C-H in C#CCS 558.2
ΔH = 915.6 - 908.3 = 7.3 kJ/mol

NC(=O)CC#CCBr + ClCl (chlorine) -> Cl (hydrogen chloride) + NC(=O)C(Cl)C#CCBr
Broken: H-C in NC(=O)CC#CCBr 362.6, Cl-Cl in ClCl (chlorine) 242.0
Formed: H-Cl in Cl (hydrogen chloride) 431.1, C-Cl in NC(=O)C(Cl)C#CCBr 266.2
ΔH = 604.6 - 697.3 = -92.7 kJ/mol

NC(=O)CC#CCCl + ClCl (chlorine) -> ClC#CCCl + NC(=O)CCl
Broken: C-C in NC(=O)CC#CCCl 515.8, Cl-Cl in ClCl (chlorine) 242.0
Formed: C-Cl in ClC#CCCl 461.2, C-Cl in NC(=O)CCl 335.7
ΔH = 757.8 - 796.9 = -39.1 kJ/mol